Calculated enthalpies of isomers (gas phase, 298.15 K):

**C4H9NO2S2 (±0.008 eV)**

isomer: relative enthalpy (eV)
- C/N=C(/S)CS(C)(=O)=O: 0.205
- C/N=C(\S)CS(C)(=O)=O: 0.000

**C4H8ClNO (±0.007 eV)**

- CO/C(C)=N/CCl: 0.000
- CO/C(C)=N\CCl: 0.215

**C20H30N2OS (±0.015 eV)**

- CCC(C)(C)[C@]1(CN2CSc3cnccc32)[C@@]2(O)CCC[C@]21CC: 0.018
- CCC(C)(C)[C@]1(CN2CSc3cnccc32)[C@]2(O)CCC[C@@]21CC: 0.000

**C7H11BO5 (±0.02 eV)**

- C=C(CO/C=C\B(O)O)OC(C)=O: 1.678
- C=CO[C@H](/C=C\B(O)O)CC(=O)O: 1.388
- C=C[C@H](OC(=O)C[C@H]1CO1)B(O)O: 2.279
- C=C[C@H](OC(=O)CB(O)O)C(C)=O: 0.667
- C=CO[C@H](/C=C/OC(C)=O)B(O)O: 1.935
- C=CO[C@H](/C=C\B(O)O)OC(C)=O: 1.564
- CC(=O)C[C@H]1COC(=O)[C@@H]1B(O)O: 0.000
- C=C(CO/C=C\OC(C)=O)B(O)O: 1.888
- C=C[C@H](OC/C=C/B(O)O)C(=O)O: 1.817
- C=C[C@H](OC(=O)CC(C)=O)B(O)O: 1.084
- C=CO[C@H](/C=C\C(=O)OC)B(O)O: 1.923
- OB(O)C[C@H](O)[C@@H](O)c1ccco1: 1.201

**C5H6O2 (±0.014 eV)**

- COC(=O)C1C=C1: 1.093
- O=C(O)[C@@H]1[C@H]2C[C@H]21: 0.335
- OC1C=COC=C1: 0.000
- O=C[C@H]1C=C1CO: 1.608

**C17H30N5PS (±0.015 eV)**

- CC(C)c1cc(/N=C/N2CC[C@H]3CSCNC[C@@]3(P(C)C)C2)[nH]n1: 0.000
- CC(C)c1cc(/N=C\N2CC[C@H]3CSCNC[C@@]3(P(C)C)C2)[nH]n1: 0.279
- CC(C)c1cc(/N=C\N2CC[C@H]3CSCNC[C@]3(P(C)C)C2)[nH]n1: 0.301
- CC(C)c1cc(/N=C/N2CC[C@H]3CSCNC[C@]3(P(C)C)C2)[nH]n1: 0.035